Enthalpies of isomers, computed (gas phase, 298.15 K)

**C9H17NO (±0.2 kcal/mol)**

| isomer | ΔH relative to the lowest isomer listed (kcal/mol) |
| --- | --- |
| C=C[C@@H]1CCC[C@H](N(C)C)O1 | 0.0 |
| C=C[C@@H]1CCC[C@@H](N(C)C)O1 | 1.7 |

**C13H13N5OS (±0.9 kcal/mol)**

| isomer | ΔH relative to the lowest isomer listed (kcal/mol) |
| --- | --- |
| C#C[C@@H]1Cc2cc(Nc3nnco3)nc(S)c2CN1C | 27.6 |
| O=C(NC1CC1)N[C@@H]1CSc2ccc3cnnnc3c21 | 6.7 |
| CSc1cc2c(c(NC(=O)Nc3ccnnc3)c1)NC2 | 11.0 |
| Nc1cc(CC(=O)[C@@H]2CSCc3cccnc32)nnn1 | 0.0 |

**C14H21F2NO3 (±0.3 kcal/mol)**

| isomer | ΔH relative to the lowest isomer listed (kcal/mol) |
| --- | --- |
| CC(=O)NCO[C@@]12C[C@@H]3CC[C@@H](C(F)F)C[C@]31CCO2 | 0.0 |
| CC(=O)NCO[C@@]12C[C@@H]3CC[C@H](C(F)F)C[C@@]31CCO2 | 19.8 |
| CC(=O)NCO[C@@]12C[C@@H]3CC[C@H](C(F)F)C[C@]31CCO2 | 2.9 |
| CC(=O)NCO[C@@]12C[C@@H]3CC[C@@H](C(F)F)C[C@@]31CCO2 | 22.0 |

**C7H7ClO2 (±0.5 kcal/mol)**

| isomer | ΔH relative to the lowest isomer listed (kcal/mol) |
| --- | --- |
| Cl/C=C\OCc1ccco1 | 34.4 |
| C#C/C=C/C(=O)OCCCl | 38.1 |
| Oc1cccc(OCCl)c1 | 0.0 |
| C=C/C=C(\Cl)C(=O)[C@@H]1CO1 | 49.4 |
| C=C/C=C(/C(=O)Cl)[C@@H]1CO1 | 40.3 |

**C10H7N3 (±0.6 kcal/mol)**

| isomer | ΔH relative to the lowest isomer listed (kcal/mol) |
| --- | --- |
| N#CC(=N)Cc1ccc(C#N)cc1 | 32.7 |
| N#Cc1ccc(-c2cnc[nH]2)cc1 | 14.0 |
| Cc1cc2cnncc2cc1C#N | 33.7 |
| N#Cc1c[nH]c(-c2ccccc2)n1 | 12.1 |
| C(#Cn1cncn1)c1ccccc1 | 67.8 |
| c1cc2ccc3[nH]cnc3c2cn1 | 0.0 |
| N#Cc1ccc2ccc(N)nc2c1 | 1.2 |
| c1cc2c(ccc3c[nH]nc32)cn1 | 15.9 |

**C9H10FNO3S (±0.7 kcal/mol)**

| isomer | ΔH relative to the lowest isomer listed (kcal/mol) |
| --- | --- |
| CS(=O)(=O)/C(Cc1ccc(F)cc1)=N/O | 48.0 |
| CS(=O)(=O)[C@@H](F)NC(=O)c1ccccc1 | 0.0 |

**C6H10ClNO2 (±0.5 kcal/mol)**

| isomer | ΔH relative to the lowest isomer listed (kcal/mol) |
| --- | --- |
| CC(=O)CC[C@@H](CCl)N=O | 55.3 |
| CC(=O)CC(=O)N(C)CCl | 0.0 |
| CO[C@@H]1CCN(Cl)C(=O)C1 | 32.2 |
| N#C[C@@](O)(CCl)CCCO | 14.9 |
| CN(C)C(=O)CC(=O)CCl | 6.1 |

**C6H9N (±0.17 kcal/mol)**

| isomer | ΔH relative to the lowest isomer listed (kcal/mol) |
| --- | --- |
| C#CC/C(C)=N\C | 0.9 |
| C#CC/C(C)=N/C | 0.0 |